## Computed conformers of O=C(O[C@@H](F)B(O)O)N(O)CSc1ccc(Cl)cc1 (isolated molecules, atoms numbered as in the SMILES, hydrogens last, machine-learned potential, ±0.4 kJ/mol)

conformer: shape | ΔE (kJ/mol)
1: O1-C2-O3-C4 -4°; C2-O3-C4-F5 90°; O3-C4-B6-O7 -5°; C4-B6-O7-H21 -3°; C4-B6-O8-H22 178° | 0.00
2: O1-C2-O3-C4 3°; C2-O3-C4-F5 84°; O3-C4-B6-O7 62°; C4-B6-O7-H21 180°; C4-B6-O8-H22 2°; hydrogen bond O10-H···O1 1.97 Å | 3.27
3: O1-C2-O3-C4 9°; C2-O3-C4-F5 -82°; O3-C4-B6-O7 46°; C4-B6-O7-H21 -14°; C4-B6-O8-H22 11°; hydrogen bond O10-H···O1 1.97 Å | 6.33
4: O1-C2-O3-C4 9°; C2-O3-C4-F5 159°; O3-C4-B6-O7 -117°; C4-B6-O7-H21 -179°; C4-B6-O8-H22 -1°; hydrogen bond O8-H···O1 1.90 Å | 10.64
5: O1-C2-O3-C4 1°; C2-O3-C4-F5 77°; O3-C4-B6-O7 27°; C4-B6-O7-H21 177°; C4-B6-O8-H22 -179°; hydrogen bond O10-H···O1 1.98 Å | 20.79